# Bond lengths and angles (calculated, gas phase, atoms numbered as in the SMILES, hydrogens last)

## N#Cc1ccc([C@@H]2C=CC3=CC=C[C@H]32)cc1

| bond | length (Å) |
| --- | --- |
| N1#C2 | 1.158 |
| C2-C3 | 1.434 |
| C3:C4 | 1.397 |
| C4:C5 | 1.386 |
| C5:C6 | 1.397 |
| C6-C7 | 1.503 |
| C7-C8 | 1.522 |
| C8=C9 | 1.347 |
| C9-C10 | 1.452 |
| C10=C11 | 1.351 |
| C11-C12 | 1.468 |
| C12=C13 | 1.353 |
| C13-C14 | 1.496 |
| C6:C15 | 1.394 |
| C15:C16 | 1.388 |
| C16:C3 | 1.395 |
| C14-C7 | 1.555 |
| C14-C10 | 1.502 |

| angle | value (degrees) |
| --- | --- |
| N1-C2-C3 | 179.9 |
| C2-C3-C4 | 120.0 |
| C2-C3-C16 | 120.0 |
| C4-C3-C16 | 120.1 |
| C3-C4-C5 | 119.6 |
| C4-C5-C6 | 120.9 |
| C5-C6-C7 | 120.3 |
| C5-C6-C15 | 118.8 |
| C7-C6-C15 | 120.9 |
| C6-C7-C8 | 115.0 |
| C6-C7-C14 | 114.4 |
| C8-C7-C14 | 101.1 |
| C7-C8-C9 | 112.1 |
| C8-C9-C10 | 108.4 |

## CNC(=O)N(c1ccsn1)[C@@]1(B(O)O)COCCC[C@H](C)C1

| bond | length (Å) |
| --- | --- |
| C1-N2 | 1.446 |
| N2-C3 | 1.347 |
| C3=O4 | 1.222 |
| C3-N5 | 1.416 |
| N5-C6 | 1.405 |
| C6:C7 | 1.428 |
| C7:C8 | 1.364 |
| C8:S9 | 1.696 |
| S9:N10 | 1.644 |
| N5-C11 | 1.496 |
| C11-B12 | 1.616 |
| B12-O13 | 1.351 |
| B12-O14 | 1.363 |
| C11-C15 | 1.545 |
| C15-O16 | 1.424 |
| O16-C17 | 1.422 |
| C17-C18 | 1.520 |
| C18-C19 | 1.533 |
| C19-C20 | 1.533 |
| C20-C21 | 1.527 |
| C20-C22 | 1.547 |
| N10:C6 | 1.323 |
| C22-C11 | 1.561 |

| angle | value (degrees) |
| --- | --- |
| C1-N2-C3 | 119.5 |
| N2-C3-O4 | 122.2 |
| N2-C3-N5 | 116.3 |
| O4-C3-N5 | 121.5 |
| C3-N5-C6 | 120.2 |
| C3-N5-C11 | 119.0 |
| C6-N5-C11 | 117.9 |
| N5-C6-C7 | 124.3 |
| N5-C6-N10 | 120.5 |
| C7-C6-N10 | 115.2 |
| C6-C7-C8 | 110.2 |
| C7-C8-S9 | 109.5 |
| C8-S9-N10 | 95.1 |
| S9-N10-C6 | 110.0 |

## C=C[C@@H](OC(F)(F)F)S/C=C/COC

| bond | length (Å) |
| --- | --- |
| C1=C2 | 1.330 |
| C2-C3 | 1.493 |
| C3-O4 | 1.436 |
| O4-C5 | 1.340 |
| C5-F6 | 1.320 |
| C5-F7 | 1.334 |
| C5-F8 | 1.340 |
| C3-S9 | 1.813 |
| S9-C10 | 1.754 |
| C10=C11 | 1.332 |
| C11-C12 | 1.492 |
| C12-O13 | 1.403 |
| O13-C14 | 1.409 |

| angle | value (degrees) |
| --- | --- |
| C1-C2-C3 | 124.9 |
| C2-C3-O4 | 108.9 |
| C2-C3-S9 | 112.0 |
| O4-C3-S9 | 111.7 |
| C3-O4-C5 | 115.6 |
| O4-C5-F6 | 108.1 |
| O4-C5-F7 | 113.1 |
| O4-C5-F8 | 112.1 |
| F6-C5-F7 | 108.6 |
| F6-C5-F8 | 108.3 |
| F7-C5-F8 | 106.5 |
| C3-S9-C10 | 100.0 |
| S9-C10-C11 | 121.5 |
| C10-C11-C12 | 123.7 |

## C=C[C@@H](OC(F)(F)F)S/C=C\COC

| bond | length (Å) |
| --- | --- |
| C1=C2 | 1.330 |
| C2-C3 | 1.494 |
| C3-O4 | 1.433 |
| O4-C5 | 1.343 |
| C5-F6 | 1.319 |
| C5-F7 | 1.338 |
| C5-F8 | 1.333 |
| C3-S9 | 1.816 |
| S9-C10 | 1.756 |
| C10=C11 | 1.335 |
| C11-C12 | 1.497 |
| C12-O13 | 1.415 |
| O13-C14 | 1.412 |

| angle | value (degrees) |
| --- | --- |
| C1-C2-C3 | 124.9 |
| C2-C3-O4 | 109.0 |
| C2-C3-S9 | 111.7 |
| O4-C3-S9 | 111.7 |
| C3-O4-C5 | 115.7 |
| O4-C5-F6 | 108.0 |
| O4-C5-F7 | 112.0 |
| O4-C5-F8 | 113.0 |
| F6-C5-F7 | 108.4 |
| F6-C5-F8 | 108.7 |
| F7-C5-F8 | 106.6 |
| C3-S9-C10 | 98.9 |
| S9-C10-C11 | 123.9 |
| C10-C11-C12 | 126.0 |